## Geometry, calculated (gas phase, Å, at the energy minimum)

### C=C(Cl)/C=C/[C@@H]1CO1, C6H7ClO

Rotational constants (GHz): 4.100, 0.751, 0.662

15
C=C(Cl)/C=C/[C@@H]1CO1
H 2.4929 -0.8393 -2.7318
H -0.8830 0.0914 -1.1878
H -2.1502 1.6561 3.1775
O 0.7498 -1.8695 -2.0868
H 1.8073 -1.2415 -0.3585
C -0.1005 -0.1951 -0.4964
C -1.3289 1.1113 2.7411
C 1.0512 -0.9109 -1.0617
H 0.5914 -0.2046 1.4843
H -0.5217 0.7816 3.3789
C -1.2843 0.8328 1.4349
H 0.8954 0.0131 -3.0554
Cl -2.5818 1.3607 0.4101
C 1.4581 -0.6888 -2.4526
C -0.1955 0.1028 0.8042

### C=C(Cl)/C=C/CN, C5H8ClN

Rotational constants (GHz): 4.584, 1.048, 0.861

15
C=C(Cl)/C=C/CN
N 2.2381 0.7172 0.0952
H -0.5092 0.0415 -1.8447
Cl -2.7918 -0.9026 -0.9297
H -3.2910 -1.2834 1.8086
H 0.1273 0.0578 1.1415
H 3.1258 1.1760 -0.0524
C 1.4656 0.7135 -1.1407
H -1.6782 -0.7275 2.5502
H 1.4002 1.7434 -1.5000
C -0.4550 -0.1056 0.2434
C -1.7952 -0.6263 0.4685
C -2.2924 -0.8988 1.6783
H 1.9345 0.1397 -1.9497
C 0.0777 0.1877 -0.9465
H 2.4435 -0.2326 0.3777

### C=C(Cl)/C=C/Cl, C4H4Cl2

Rotational constants (GHz): 5.366, 1.032, 0.866

10
C=C(Cl)/C=C/Cl
H -1.8654 1.2268 -0.5347
H 2.2757 -1.1503 -1.2157
C -0.3882 0.1343 0.5430
C 0.5097 -0.2034 -0.5492
C -1.5132 0.8383 0.4069
H 1.8945 -1.2615 0.6013
Cl -2.5265 1.1973 1.7480
C 1.6290 -0.9141 -0.3863
Cl 0.0785 0.3587 -2.1335
H -0.0942 -0.2264 1.5200